Computed reaction thermochemistry (gas phase, 298.15 K, ±3 kJ/mol):

| reaction | reaction enthalpy (kJ/mol) | Gibbs energy of reaction (kJ/mol) |
| --- | --- | --- |
| COC(=O)CC(=O)CN + C#N (hydrogen cyanide) -> COC(=O)CC(O)(C#N)CN | -64 | -11 |
| COC(=O)CC(=O)CN + O (water) -> CO (methanol) + NCC(=O)CC(=O)O | 21 | 19 |
| COC(=O)CC(=O)CN + C (methane) -> CN (methylamine) + COC(=O)CC(C)=O | 21 | 12 |
| COC(=O)CC(=O)CN + CO (methanol) -> COC(=O)CC(O)(CN)OC | -47 | 14 |